Calculated dissociation curves (gas phase, molecules kept rigid in the shapes that they have in contact, zero with the same shapes far apart, ±0.1 kcal/mol)

FC1=NOCC1 and fluorobenzene (Fc1ccccc1), C···C

distance (Å)  interaction energy (kcal/mol)
2.92          -2.5
3.12          -5.1
3.32          -5.7
3.52          -5.4
3.72          -4.7
4.02          -3.6
4.32          -2.7
4.82          -1.7
5.32          -1.1
6.32          -0.5
7.32          -0.3
9.32          -0.1

N#CC[C@@H](F)Cl and pyridine (c1ccncc1), C···N

distance (Å)  interaction energy (kcal/mol)
2.80          -4.4
3.00          -7.2
3.20          -7.9
3.40          -7.5
3.60          -6.7
3.90          -5.3
4.20          -4.1
4.70          -2.7
5.20          -1.8
6.20          -0.8
7.20          -0.4
9.20          -0.2